## Geometry and vibrations (calculated, gas phase, Å, at the energy minimum)

### CS/C(N)=C/c1c(CO)c(Nc2cc[nH]c2)nc2ncccc12, C16H17N5OS

40
CS/C(N)=C/c1c(CO)c(Nc2cc[nH]c2)nc2ncccc12 C16H17N5OS
N -2.4449 4.3338 -2.4512
H 0.4748 2.5029 -0.0035
C 1.2492 -2.2408 0.7106
C -1.6740 5.2527 -1.8021
H 4.1899 -2.8405 4.2996
H 1.7670 -3.0553 0.2243
H -0.0269 -0.6853 2.3114
C -0.7139 -1.8604 -0.8202
H 4.1213 -1.7090 2.9342
C 3.5392 -2.1988 3.7103
C 1.3700 -2.1146 2.0433
C -2.0176 3.0589 -2.1683
H 3.0820 -1.4590 4.3603
H -2.4903 2.1853 -2.5699
H -0.4731 -3.9278 -0.2518
C -2.1008 -3.6434 -1.6170
C -2.8049 -2.6773 -2.3555
C -1.0460 -3.2254 -0.8421
H 1.4327 1.0090 2.2627
C 0.3983 -1.3321 -0.0848
C -0.9418 3.1839 -1.3166
N 0.7793 -1.0753 2.7865
C 0.6364 0.0172 -0.1328
S 2.2981 -3.2889 2.9710
N -1.3164 0.3825 -1.5471
H 2.3511 1.2443 -0.3644
N -2.5396 -1.3854 -2.3447
N -0.1364 2.1942 -0.7427
H -3.2185 4.5482 -3.0490
O 1.6407 1.5550 1.4962
C 1.8855 0.6483 0.4210
H 0.5261 -1.3823 3.7149
H -2.3903 -4.6825 -1.6666
H 2.5895 -0.1251 0.7225
H -3.6335 -2.9832 -2.9834
H -1.8560 6.3075 -1.8974
C -0.7232 4.5717 -1.0849
H 0.0426 5.0077 -0.4663
C -1.5086 -0.9606 -1.5736
C -0.3171 0.8496 -0.8331

Vibrational wavenumbers, cm⁻¹: 28, 37, 48, 54, 64, 77, 91, 104, 125, 130, 147, 190, 198, 215, 238, 276, 283, 293, 332, 340, 367, 374, 387, 429, 448, 456, 526, 534, 548, 560, 582, 593, 597, 615, 630, 649, 654, 696, 708, 719, 729, 767, 783, 793, 796, 807, 820, 838, 838, 850, 897, 901, 950, 971, 978, 983, 991, 994, 995, 1042, 1065, 1070, 1082, 1086, 1105, 1136, 1164, 1200, 1231, 1239, 1252, 1263, 1284, 1311, 1331, 1352, 1362, 1380, 1387, 1403, 1422, 1429, 1449, 1474, 1485, 1490, 1502, 1510, 1515, 1534, 1596, 1625, 1629, 1631, 1640, 1648, 1673, 3055, 3058, 3111, 3150, 3155, 3159, 3185, 3194, 3210, 3244, 3277, 3315, 3485, 3594, 3598, 3704, 3760
Zero-point energy: 833.0 kJ/mol
Entropy at 298.15 K (vibrations below 60 cm^-1 counted as 60): 633.2 J/(mol K)
Rotational constants (GHz): 0.348, 0.154, 0.110

### CS[C@H](N)/C(=C/C(F)(F)F)N(CNO)c1nncnc1CO, C10H15F3N6O2S

37
CS[C@H](N)/C(=C/C(F)(F)F)N(CNO)c1nncnc1CO C10H15F3N6O2S
O 1.3110 -2.9365 0.6521
F 1.9681 0.1628 -2.8561
C -0.4681 1.5580 3.9518
C 0.7924 0.6965 1.6717
H 1.1848 2.5788 1.0775
C -0.5442 1.9108 -1.7622
C -2.4567 -0.6653 -3.4344
H -1.0682 2.6056 -2.4187
C 2.0624 -0.6336 -1.7695
C -1.0933 -0.6137 -1.1988
H -1.3972 1.6994 4.4980
H -1.4449 2.3420 -0.0708
C -1.1678 0.5566 -2.0134
H 0.5017 1.8841 -2.0637
H 1.2363 -0.0113 2.3772
S -0.9179 0.9959 2.3025
C 1.7895 0.1139 -0.5105
F 3.3189 -1.0926 -1.7505
N -0.1084 -3.1123 0.5041
H 1.5490 -3.6651 1.2287
H 0.1302 0.8076 4.4667
H -3.0109 -0.7192 -4.3594
N 1.6438 1.8532 1.6159
N -1.8579 0.4945 -3.1363
O -0.5505 2.3486 -0.4210
F 1.2646 -1.6779 -1.9975
H 2.5997 0.7613 -0.2104
N -2.4551 -1.7504 -2.6850
N -0.4411 -0.7047 0.0188
H -0.2492 -3.2700 -0.4881
C 0.7311 0.0218 0.3028
H -1.8173 -2.0372 0.8300
C -0.7447 -1.8716 0.8645
H -0.4513 -1.6219 1.8780
H 1.8483 2.2030 2.5401
N -1.7515 -1.7176 -1.5569
H 0.0641 2.5064 3.9228

Vibrational wavenumbers, cm⁻¹: 18, 43, 50, 63, 72, 83, 102, 109, 134, 141, 152, 153, 159, 178, 183, 214, 228, 239, 269, 282, 320, 329, 342, 352, 366, 382, 416, 421, 437, 465, 495, 511, 536, 584, 589, 607, 624, 649, 661, 702, 736, 744, 753, 801, 838, 860, 866, 883, 920, 940, 943, 974, 980, 983, 995, 1048, 1080, 1098, 1108, 1130, 1139, 1156, 1175, 1195, 1202, 1210, 1234, 1248, 1262, 1284, 1304, 1329, 1355, 1358, 1366, 1370, 1403, 1415, 1416, 1448, 1455, 1476, 1478, 1494, 1494, 1504, 1556, 1576, 1650, 1714, 3032, 3039, 3062, 3112, 3119, 3122, 3145, 3176, 3217, 3217, 3502, 3508, 3607, 3821, 3836
Zero-point energy: 730.4 kJ/mol
Entropy at 298.15 K (vibrations below 60 cm^-1 counted as 60): 650.7 J/(mol K)
Rotational constants (GHz): 0.329, 0.240, 0.219

### CS[C@H](N)[C@]1(N)C[C@]1(C)OC(F)(F)F, C7H13F3N2OS

27
CS[C@H](N)[C@]1(N)C[C@]1(C)OC(F)(F)F C7H13F3N2OS
O -0.7964 -1.4153 0.9071
C -0.1605 1.2589 0.6426
H -1.2050 0.9982 0.4484
H 1.0485 -3.2229 -0.0746
H -0.7895 -0.2575 -1.5503
N 2.1612 0.5261 -0.0252
C 0.7545 0.2507 -0.0302
F -2.5805 -2.5370 1.3654
H 1.6214 -2.3692 1.3663
H 2.3253 1.3652 -0.5697
C 1.4022 -2.2664 0.3039
F -2.5897 -1.3356 -0.4134
C 0.3691 -1.2016 0.0989
H 2.3158 -1.9858 -0.2108
C 0.2074 -0.5016 -1.2183
C -0.8640 2.8162 -1.5288
H 0.9086 -0.7852 -1.9892
H -0.9088 3.8178 -1.9494
S 0.0777 2.9432 0.0019
H 2.4374 0.7542 0.9242
F -1.4347 -3.1422 -0.3592
H -1.8770 2.4711 -1.3309
H -0.3584 2.0281 2.5206
C -1.8182 -2.0987 0.3758
N 0.1836 1.3113 2.0554
H -0.3783 2.1553 -2.2421
H -0.0518 0.4228 2.4817

Vibrational wavenumbers, cm⁻¹: 34, 45, 67, 85, 114, 145, 179, 187, 189, 208, 258, 268, 272, 307, 315, 335, 343, 369, 424, 449, 489, 542, 565, 597, 632, 696, 735, 748, 770, 801, 878, 906, 910, 926, 954, 970, 980, 992, 1023, 1065, 1109, 1134, 1163, 1185, 1193, 1235, 1273, 1301, 1308, 1318, 1334, 1346, 1362, 1413, 1431, 1476, 1490, 1494, 1498, 1511, 1649, 1677, 3019, 3045, 3053, 3128, 3134, 3147, 3154, 3164, 3253, 3479, 3494, 3554, 3583
Zero-point energy: 555.5 kJ/mol
Entropy at 298.15 K (vibrations below 60 cm^-1 counted as 60): 520.7 J/(mol K)
Rotational constants (GHz): 0.962, 0.399, 0.357

### CS[C@H](N)[C@@]1(N)C[C@]1(C)OC(F)(F)F, C7H13F3N2OS

27
CS[C@H](N)[C@@]1(N)C[C@]1(C)OC(F)(F)F C7H13F3N2OS
H 3.0864 0.7641 2.0715
H -1.5286 0.9472 -1.9875
C -3.0286 -0.4117 0.4975
H 0.6593 -1.8877 -1.6506
H 1.7528 -0.5078 0.0828
H -0.7184 -1.3780 1.8347
C 1.2525 0.4061 -0.2389
H 2.5202 0.4565 -1.8182
C 2.6034 1.6974 1.7880
H 1.6016 1.7933 -1.6514
H 0.5695 -2.0967 0.8757
C -0.9008 -1.0889 -0.2933
C -0.0910 0.0619 -0.8608
C -0.4991 -1.8986 0.9049
H -1.0233 -2.8534 0.8959
F -2.4241 0.6357 1.0626
F -4.1823 -0.0056 -0.0117
N 2.1450 1.1074 -1.1392
H -1.0456 1.8403 -0.7096
H 3.1632 2.1802 0.9937
N -0.7241 1.2145 -1.4386
S 0.9128 1.3978 1.2508
O -2.3106 -0.9682 -0.4904
F -3.3030 -1.2753 1.4800
C -0.2026 -1.2359 -1.6128
H 2.5465 2.3481 2.6569
H -0.8311 -1.2426 -2.4921

Vibrational wavenumbers, cm⁻¹: 46, 57, 70, 72, 103, 132, 165, 188, 212, 222, 232, 249, 264, 287, 318, 325, 362, 381, 444, 458, 481, 501, 558, 611, 642, 692, 728, 747, 765, 805, 857, 872, 938, 943, 958, 964, 982, 991, 1014, 1056, 1093, 1126, 1140, 1184, 1202, 1221, 1229, 1272, 1288, 1311, 1348, 1355, 1396, 1421, 1442, 1469, 1488, 1495, 1497, 1511, 1657, 1661, 3048, 3053, 3068, 3132, 3134, 3137, 3144, 3164, 3229, 3481, 3503, 3570, 3599
Zero-point energy: 554.8 kJ/mol
Entropy at 298.15 K (vibrations below 60 cm^-1 counted as 60): 523.9 J/(mol K)
Rotational constants (GHz): 1.038, 0.402, 0.368